A relaxed molecule, calculated positions (Å). Atoms in the order of the SMILES, hydrogens last

## CC[C@H]1O[C@@H]1CC(C)=O

21
CC[C@H]1O[C@@H]1CC(C)=O
C 0.864 1.677 2.810
C 0.955 0.288 2.191
C -0.050 0.111 1.093
O 0.256 0.774 -0.145
C 0.230 -0.661 -0.114
C -0.861 -1.315 -0.922
C -0.494 -1.272 -2.395
C -0.824 -0.004 -3.131
O 0.069 -2.207 -2.921
H 1.024 2.440 2.051
H -0.117 1.842 3.253
H 1.611 1.808 3.590
H 0.783 -0.478 2.950
H 1.950 0.121 1.778
H -1.093 0.214 1.382
H 1.212 -1.114 -0.208
H -0.957 -2.358 -0.626
H -1.798 -0.788 -0.741
H -0.463 0.853 -2.563
H -0.389 -0.023 -4.125
H -1.908 0.096 -3.205

Double bond: C7=O9